## Bonds broken and formed (calculated, gas phase, 298.15 K, bond dissociation enthalpies in kJ/mol, ±2 kJ/mol)

C#Cc1cocc1C#C + [H][H] -> C#C + C#Cc1ccoc1; broken C-C in C#Cc1cocc1C#C 616.0, H-H in [H][H] 435.4; formed C-H in C#C 557.2, C-H in C#Cc1ccoc1 506.4; ΔH 1051.4 - 1063.6 = -12.2 kJ/mol

CCCC(=O)CC(=O)O + Cl -> O=C(O)CC(=O)CCl + CC; broken C-C in CCCC(=O)CC(=O)O 351.4, Cl-H in Cl 431.1; formed C-Cl in O=C(O)CC(=O)CCl 320.8, C-H in CC 422.8; ΔH 782.5 - 743.6 = 38.9 kJ/mol